**Proton affinities of CC(=O)OC(C)Cc1ccccc1, computed (gas phase, 298.15 K, ±0.6 kcal/mol)**

ion formed: atom, proton affinity (kcal/mol)
CC(=[OH+])OC(C)Cc1ccccc1: O, 205.8
CC(=O)[OH+]C(C)Cc1ccccc1: O, 191.4